Computed tautomeric equilibria (gas phase, 298.15 K, ±0.3 to 0.9 kcal/mol)

tautomer A	tautomer B	ΔH (A to B) (kcal/mol)	ΔG (A to B) (kcal/mol)	B at equilibrium (%)
Nc1cncc(O)c1	N=C1C=NC=C(O)C1	26.3	25.8	<1
Nc1cncc(O)c1	N=C1C=C(O)C=NC1	23.9	23.4	<1
Nc1cncc(O)c1	N=C1C=NCC(=O)C1	20.5	19.9	<1
Nc1cncc(O)c1	NC1=CN=CC(=O)C1	18.6	17.8	<1
CN(C)CNC(=O)CS	CN(C)CNC(O)=CS	20.2	20.4	<1
CN(C)CNC(=O)CS	CN(C)CNC(O)C=S	28.5	29.8	<1
CN(C)CNC(=O)CS	CN(C)CN=C(O)CS	10.9	11.3	<1
C=CCOC(=O)CCc1ccccc1	C=CCOC(O)=CCc1ccccc1	25.7	25.2	<1
CCNC(N)=O	CCNC(=N)O	14.8	14.7	<1
CCNC(N)=O	CCN=C(N)O	14.9	14.9	<1
COC(=O)N(O)C(O)(Oc1ncsn1)P(C)C[N+](=O)[O-]	COC(=O)N(O)C(O)(Oc1ncsn1)P(C)C=[N+]([O-])O	15.3	14.4	<1
C#Cc1coc(C(C)=O)n1	C#Cc1coc(C(=C)O)n1	7.2	8.1	<1